Computed conformers (isolated molecules, atoms numbered as in the SMILES, hydrogens last, ±0.1 kcal/mol)

C#C[C@@H]1C[C@@H](/C=C/c2ccc3ccc(C#N)cc3n2)CS1

conformer	shape	energy above the lowest (kcal/mol)
1	C4-C5-C6-C7 -123°; C6-C7-C8-C9 179°	0.00
2	C4-C5-C6-C7 -120°; C6-C7-C8-C9 4°	0.41
3	C4-C5-C6-C7 109°; C6-C7-C8-C9 -178°	0.51
4	C4-C5-C6-C7 -2°; C6-C7-C8-C9 179°	0.85

C#C[C@@H]1C[C@@H](/C=C\c2ccc3ccc(C#N)cc3n2)CS1

conformer	shape	energy above the lowest (kcal/mol)
1	C4-C5-C6-C7 -87°; C6-C7-C8-C9 -168°	0.00
2	C4-C5-C6-C7 -111°; C6-C7-C8-C9 37°	0.70
3	C4-C5-C6-C7 -158°; C6-C7-C8-C9 168°	0.83
4	C4-C5-C6-C7 63°; C6-C7-C8-C9 -178°	1.83

C#C[C@@H]1C[C@H](/C=C/c2ccc3ccc(C#N)cc3n2)CS1

conformer	shape	energy above the lowest (kcal/mol)
1	C4-C5-C6-C7 121°; C6-C7-C8-C9 180°	0.00
2	C4-C5-C6-C7 123°; C6-C7-C8-C9 -4°	0.24
3	C4-C5-C6-C7 125°; C6-C7-C8-C9 3°	0.25
4	C4-C5-C6-C7 0°; C6-C7-C8-C9 178°	0.67
5	C4-C5-C6-C7 -124°; C6-C7-C8-C9 180°	0.85

C#C[C@@H]1C[C@H](/C=C\c2ccc3ccc(C#N)cc3n2)CS1

conformer	shape	energy above the lowest (kcal/mol)
1	C4-C5-C6-C7 148°; C6-C7-C8-C9 -161°	0.00
2	C4-C5-C6-C7 93°; C6-C7-C8-C9 163°	0.18
3	C4-C5-C6-C7 91°; C6-C7-C8-C9 164°	0.54

C=CC/C=N\CC1CC1

conformer	shape	energy above the lowest (kcal/mol)
1	C1-C2-C3-C4 -9°; C2-C3-C4-N5 95°; C4-N5-C6-C7 -135°; N5-C6-C7-C8 160°	0.00
2	C1-C2-C3-C4 -9°; C2-C3-C4-N5 92°; C4-N5-C6-C7 -171°; N5-C6-C7-C8 -37°	0.14
3	C1-C2-C3-C4 -9°; C2-C3-C4-N5 83°; C4-N5-C6-C7 119°; N5-C6-C7-C8 -158°	0.20
4	C1-C2-C3-C4 -115°; C2-C3-C4-N5 -101°; C4-N5-C6-C7 174°; N5-C6-C7-C8 36°	0.47

COC(=O)CC(=O)/C=C\C(C)(C)C

conformer	shape	energy above the lowest (kcal/mol)
1	C1-O2-C3-O4 5°; O2-C3-C5-C6 83°; C3-C5-C6-O7 0°; C5-C6-C8-C9 174°; C8-C9-C10-C11 -177°	0.00
2	C1-O2-C3-O4 -1°; O2-C3-C5-C6 -64°; C3-C5-C6-O7 128°; C5-C6-C8-C9 155°; C8-C9-C10-C11 74°	0.05
3	C1-O2-C3-O4 1°; O2-C3-C5-C6 -169°; C3-C5-C6-O7 -115°; C5-C6-C8-C9 -166°; C8-C9-C10-C11 -71°	0.61
4	C1-O2-C3-O4 2°; O2-C3-C5-C6 105°; C3-C5-C6-O7 125°; C5-C6-C8-C9 151°; C8-C9-C10-C11 -166°	0.66